Reaction thermochemistry (computed, gas phase, 298.15 K, from a machine-learned potential, ±0.03 eV):

reaction: type; heat of reaction (eV); ΔG (eV)
- N=CCc1ccc(N)cc1 + ClCl -> N=CCc1ccc(N)c(Cl)c1 + Cl: chlorination of the aromatic ring; -1.316; -1.283